Reaction enthalpies from bond strengths (computed, isolated molecules, 298.15 K, bond dissociation enthalpies in kcal/mol, ±0.6 kcal/mol):

Nc1ccc(C=C=O)cc1 + bromine (BrBr) → O=C=CBr + Nc1ccc(Br)cc1: ΔH 5.4 kcal/mol
  broken: C-C in Nc1ccc(C=C=O)cc1 108.4, Br-Br in bromine (BrBr) 46.0
  formed: C-Br in O=C=CBr 66.0, C-Br in Nc1ccc(Br)cc1 83.0

C=CCCC(=O)OC(C=C)CC(C)=O + hydrogen chloride (Cl) → acetyl chloride (CC(=O)Cl) + C=CCCC(=O)OC(C)C=C: ΔH 0.1 kcal/mol
  broken: C-C in C=CCCC(=O)OC(C=C)CC(C)=O 84.5, Cl-H in hydrogen chloride (Cl) 103.0
  formed: C-Cl in acetyl chloride (CC(=O)Cl) 84.2, C-H in C=CCCC(=O)OC(C)C=C 103.2

CSc1nc2ccccc2o1 + chloromethane (CCl) → methane (C) + ClCSc1nc2ccccc2o1: ΔH -0.5 kcal/mol
  broken: H-C in CSc1nc2ccccc2o1 96.3, C-Cl in chloromethane (CCl) 83.6
  formed: H-C in methane (C) 104.7, C-Cl in ClCSc1nc2ccccc2o1 75.7

C#Cc1ccc(OC)cn1 + chlorine (ClCl) → C#Cc1ccc(OCCl)cn1 + hydrogen chloride (Cl): ΔH -29.6 kcal/mol
  broken: C-H in C#Cc1ccc(OC)cn1 98.1, Cl-Cl in chlorine (ClCl) 57.8
  formed: C-Cl in C#Cc1ccc(OCCl)cn1 82.5, H-Cl in hydrogen chloride (Cl) 103.0